# Computed molecules in contact (gas phase, best geometry found, against the relaxed molecules far apart, machine-learned potential, ±0.4 kJ/mol)

pair: energy gained on contact (kJ/mol); closest contact
C/C=C/C(F)F with Clc1ccccc1 (chlorobenzene): 19.5; H···H 2.86 Å
CN(C)C(Cl)Cl with c1ccsc1 (thiophene): 21.6; H···C 2.61 Å
OC[C@@H]1O[C@@H]1O with CC(N)=O (acetamide): 44.1; H···O 1.73 Å

24
C/C=C/C(F)F and Clc1ccccc1, energy gained on contact 19.5 kJ/mol
C 0.0373 2.6959 -0.0945
C -0.4187 1.4761 0.6324
C -0.1274 1.1962 1.9009
C -0.5987 -0.0532 2.5423
F 0.4619 -0.8245 2.9299
F -1.2966 0.2196 3.6805
H -0.8132 3.2468 -0.4962
H 0.6716 2.4183 -0.9374
H 0.6035 3.3569 0.5581
H -1.0160 0.7647 0.0690
H 0.4748 1.8551 2.5146
H -1.2294 -0.6566 1.8913
Cl 2.8731 0.2848 -1.3157
C 1.4030 -0.6296 -1.2944
C 0.4633 -0.4262 -2.2967
C -0.7270 -1.1441 -2.2608
C -0.9671 -2.0559 -1.2378
C -0.0112 -2.2505 -0.2459
C 1.1805 -1.5349 -0.2658
H 0.6640 0.2838 -3.0856
H -1.4650 -0.9896 -3.0349
H -1.8923 -2.6134 -1.2165
H -0.1892 -2.9569 0.5527
H 1.9189 -1.6630 0.5108

22
CN(C)C(Cl)Cl and c1ccsc1, energy gained on contact 21.6 kJ/mol
C 1.0434 0.9864 1.5848
N 0.9587 -0.4559 1.4099
C 2.0427 -1.1566 2.0783
C 0.7221 -0.8122 0.0814
Cl 0.2259 -2.5056 -0.0796
Cl 2.1642 -0.5504 -1.0399
H 1.9666 1.3970 1.1606
H 0.1933 1.4628 1.1011
H 1.0137 1.2085 2.6493
H 3.0206 -0.8512 1.6921
H 1.9932 -0.9288 3.1405
H 1.9270 -2.2278 1.9435
H -0.0591 -0.2006 -0.3510
C -1.8603 -0.3301 -2.2378
C -2.6158 0.1199 -1.1189
C -2.3104 1.4053 -0.7682
S -1.1090 2.0693 -1.7922
C -1.0008 0.6244 -2.7032
H -1.9403 -1.3173 -2.6643
H -3.3439 -0.4813 -0.5976
H -2.7314 1.9951 0.0282
H -0.3003 0.5490 -3.5171

21
OC[C@@H]1O[C@@H]1O and CC(N)=O, energy gained on contact 44.1 kJ/mol
O -3.0779 -1.5753 -1.8818
C -2.9609 -0.9288 -0.6240
C -2.3781 0.4405 -0.7854
O -0.9606 0.4651 -1.1002
C -1.4230 0.9798 0.1711
O -1.1146 0.2570 1.2762
H -2.1930 -1.6440 -2.2470
H -3.9713 -0.8490 -0.2263
H -2.3550 -1.5066 0.0724
H -2.9548 1.1239 -1.3982
H -1.2826 2.0519 0.2498
H -0.2017 0.4985 1.5402
C 3.7309 0.1942 1.0608
C 2.2498 0.2658 0.8023
N 1.8118 -0.2786 -0.3462
O 1.5004 0.8098 1.6106
H 4.1429 1.1970 0.9674
H 3.8877 -0.1366 2.0834
H 4.2512 -0.4696 0.3751
H 2.4601 -0.6902 -0.9883
H 0.8385 -0.2049 -0.6120